One bond to hydrogen stretched or pressed, calculated positions (Å) and forces (eV/Å, ±0.009). Atoms in the order of the SMILES, hydrogens last

molecule,bond,relaxed length (Å),length (Å),"force on H, away from its neighbour (eV/Å)",energy above the relaxed shape (eV)
CC#CCC(=O)[C@H](O)[S@](C)=O,C10–H20,1.089,1.307,-4.011,0.537
CC(C)COC(=O)OCc1ccncc1,C3–H21,1.092,1.004,3.662,0.147
CP(C)C[C@H](Cl)CC(=O)O,C5–H19,1.087,1.412,-4.434,0.986
CC(=O)C/C=C\[C@H](C)O,C1–H11,1.085,1.193,-2.719,0.162
N=C(O)CC1CC1,C7–H16,1.079,0.949,6.712,0.384
Nc1ccc(-c2ccc(F)cc2)s1,C12–H21,1.081,1.298,-4.170,0.552
C#C[C@@H]1C=C[C@@H](CC)C=C1,C7–H16,1.093,1.005,3.638,0.146

**CC#CCC(=O)[C@H](O)[S@](C)=O**

atom x y z Fx Fy Fz
C1 3.333 -2.242 1.042 0.010 0.038 0.025
C2 2.305 -1.594 0.234 0.002 -0.007 0.006
C3 1.470 -1.055 -0.448 -0.014 0.010 -0.013
C4 0.426 -0.408 -1.242 0.015 -0.015 0.016
C5 -0.881 -0.396 -0.491 -0.003 -0.024 0.004
O6 -1.890 -0.936 -0.893 0.011 -0.010 0.008
C7 -0.950 0.369 0.812 -0.021 0.011 0.038
O8 -2.116 0.087 1.506 0.028 0.011 0.006
S9 -0.919 2.210 0.485 -0.012 -0.078 -0.227
C10 -2.328 2.272 -0.627 0.797 -1.841 -2.898
O11 0.287 2.519 -0.322 0.002 0.017 0.065
H12 4.238 -1.637 1.067 -0.014 -0.013 0.001
H13 2.988 -2.379 2.065 0.003 0.001 -0.016
H14 3.585 -3.218 0.634 0.004 -0.021 -0.008
H15 0.267 -0.923 -2.187 0.002 -0.004 -0.004
H16 0.703 0.635 -1.426 -0.002 0.012 -0.008
H17 -0.062 0.201 1.421 -0.004 0.000 -0.006
H18 -2.665 -0.416 0.885 -0.011 -0.007 -0.021
H19 -2.474 3.324 -0.855 0.034 -0.048 -0.175
H20 -2.070 1.606 -1.721 -0.830 2.082 3.327
H21 -3.203 1.874 -0.119 0.003 -0.111 -0.118

**CC(C)COC(=O)OCc1ccncc1**

atom x y z Fx Fy Fz
C1 3.494 1.744 -0.755 0.004 -0.024 0.005
C2 2.021 1.508 -0.443 -0.007 -0.084 0.015
C3 1.520 2.479 0.616 -0.437 -3.229 1.083
C4 1.230 1.640 -1.730 -0.015 0.031 -0.007
O5 -0.179 1.416 -1.525 0.023 0.000 -0.004
C6 -0.539 0.140 -1.475 -0.017 0.014 0.010
O7 0.177 -0.815 -1.630 0.016 -0.017 -0.006
O8 -1.852 0.096 -1.229 -0.013 -0.001 -0.001
C9 -2.380 -1.231 -1.048 0.010 0.008 -0.004
C10 -2.119 -1.724 0.345 0.005 0.002 0.009
C11 -1.121 -2.652 0.613 0.011 -0.009 0.032
C12 -0.919 -3.058 1.929 -0.033 0.018 -0.025
N13 -1.628 -2.603 2.964 0.017 -0.002 -0.001
C14 -2.581 -1.706 2.695 -0.007 -0.001 0.009
C15 -2.863 -1.242 1.418 -0.011 0.007 0.001
H16 3.648 2.753 -1.142 0.009 0.017 -0.011
H17 4.098 1.639 0.145 0.000 -0.001 0.004
H18 3.865 1.036 -1.496 -0.006 0.011 0.007
H19 1.898 0.484 -0.084 0.007 -0.009 -0.013
H20 2.075 2.352 1.545 -0.020 -0.069 0.021
H21 1.645 3.427 0.309 0.459 3.453 -1.131
H22 0.463 2.330 0.828 0.002 -0.073 0.024
H23 1.591 0.945 -2.486 -0.001 0.004 0.004
H24 1.285 2.659 -2.111 -0.005 -0.025 0.001
H25 -3.445 -1.118 -1.226 -0.014 -0.003 -0.006
H26 -1.946 -1.898 -1.789 0.001 0.002 0.000
H27 -0.502 -3.038 -0.183 0.005 -0.007 -0.011
H28 -0.149 -3.782 2.162 0.009 -0.004 0.005
H29 -3.148 -1.346 3.545 0.006 -0.004 -0.015
H30 -3.649 -0.514 1.263 0.004 -0.006 0.002

**CP(C)C[C@H](Cl)CC(=O)O**

atom x y z Fx Fy Fz
C1 -0.431 1.652 -2.255 -0.001 0.007 -0.005
P2 0.605 0.693 -1.082 0.039 0.078 -0.003
C3 1.289 -0.538 -2.263 -0.030 -0.012 0.006
C4 -0.659 -0.417 -0.301 -0.262 -0.204 0.147
C5 -1.218 0.044 1.035 -2.658 -2.312 1.169
Cl6 -2.133 1.583 0.830 0.052 -0.188 0.034
C7 -0.171 0.273 2.111 -0.279 -0.236 0.091
C8 0.471 -1.010 2.562 -0.028 -0.032 -0.011
O9 0.146 -2.120 2.228 0.057 -0.015 0.015
O10 1.473 -0.775 3.429 0.000 0.029 0.003
H11 0.225 2.168 -2.956 -0.003 -0.005 0.012
H12 -1.013 2.396 -1.717 0.002 -0.007 0.000
H13 -1.108 1.005 -2.816 0.001 -0.003 0.000
H14 0.500 -1.045 -2.822 0.003 0.000 0.002
H15 1.875 -1.279 -1.723 0.006 -0.015 0.005
H16 1.949 -0.032 -2.966 -0.001 0.013 0.006
H17 -1.481 -0.598 -0.997 0.025 0.007 0.001
H18 -0.168 -1.376 -0.120 -0.003 0.006 -0.002
H19 -2.173 -0.890 1.494 3.070 2.874 -1.408
H20 0.605 0.952 1.759 0.000 0.021 -0.066
H21 -0.625 0.736 2.987 0.003 0.006 0.001
H22 1.818 -1.639 3.686 0.009 -0.013 0.005

**CC(=O)C/C=C\[C@H](C)O**

atom x y z Fx Fy Fz
C1 0.532 -3.284 0.279 -1.799 -1.324 0.995
C2 0.266 -1.817 0.480 -0.098 -0.088 0.070
O3 -0.626 -1.427 1.200 -0.008 0.044 0.002
C4 1.159 -0.863 -0.302 0.027 -0.037 -0.011
C5 1.355 0.473 0.352 -0.014 0.042 0.004
C6 0.458 1.462 0.384 0.023 -0.034 -0.016
C7 -0.914 1.423 -0.221 -0.019 0.013 0.000
C8 -1.280 2.742 -0.866 -0.001 -0.040 -0.008
O9 -1.881 1.173 0.792 0.004 0.021 -0.012
H10 0.623 -3.510 -0.783 -0.063 -0.048 0.016
H11 -0.340 -3.933 0.771 1.988 1.479 -1.120
H12 1.486 -3.538 0.743 -0.041 -0.050 0.048
H13 0.682 -0.766 -1.281 -0.006 0.008 -0.005
H14 2.118 -1.350 -0.483 -0.004 0.008 0.004
H15 2.293 0.611 0.875 -0.002 -0.007 0.004
H16 0.699 2.363 0.937 -0.001 0.002 0.002
H17 -0.964 0.628 -0.975 0.006 0.006 0.006
H18 -2.286 2.690 -1.279 0.000 0.003 0.007
H19 -0.581 2.987 -1.664 0.006 0.002 -0.010
H20 -1.254 3.534 -0.120 -0.003 0.020 0.012
H21 -1.623 0.340 1.203 0.004 -0.020 0.010

**N=C(O)CC1CC1**

atom x y z Fx Fy Fz
N1 -0.678 1.490 1.627 -0.015 0.016 -0.028
C2 -0.874 1.494 0.376 -0.010 0.011 0.031
O3 -1.728 2.392 -0.165 -0.011 0.008 0.016
C4 -0.285 0.604 -0.681 0.021 -0.024 -0.022
C5 0.796 -0.307 -0.177 0.085 0.015 0.071
C6 0.415 -1.585 0.519 0.055 0.037 0.029
C7 1.014 -1.625 -0.860 3.991 1.441 4.960
H8 -0.025 0.756 1.877 0.014 -0.016 0.004
H9 -2.074 2.906 0.575 0.014 -0.013 -0.017
H10 -1.101 0.016 -1.107 -0.018 0.004 -0.011
H11 0.082 1.241 -1.489 -0.009 0.003 0.006
H12 1.685 0.191 0.189 -0.029 -0.011 0.004
H13 1.024 -1.921 1.344 -0.006 0.007 -0.001
H14 -0.639 -1.796 0.616 -0.013 -0.011 -0.016
H15 2.027 -1.985 -0.960 0.018 0.044 0.080
H16 0.440 -1.840 -1.585 -4.089 -1.509 -5.105

**Nc1ccc(-c2ccc(F)cc2)s1**

atom x y z Fx Fy Fz
N1 2.698 3.124 1.561 -0.001 0.024 -0.002
C2 1.617 2.383 1.079 -0.033 -0.018 -0.006
C3 0.384 2.824 0.690 0.004 0.018 0.004
C4 -0.422 1.781 0.155 -0.029 -0.001 -0.001
C5 0.190 0.560 0.147 0.022 0.030 0.006
C6 -0.339 -0.727 -0.305 0.264 0.088 0.013
C7 -1.714 -0.981 -0.249 0.005 -0.105 -0.047
C8 -2.240 -2.186 -0.697 -0.020 0.041 0.018
C9 -1.373 -3.145 -1.188 -0.021 0.029 0.017
F10 -1.875 -4.316 -1.617 0.020 0.006 -0.001
C11 -0.008 -2.940 -1.247 0.276 -0.038 -0.042
C12 0.503 -1.725 -0.807 3.618 0.610 -0.242
S13 1.799 0.691 0.786 0.008 -0.003 -0.006
H14 2.429 4.063 1.810 0.002 -0.007 0.002
H15 3.177 2.686 2.332 0.011 -0.012 0.005
H16 0.070 3.853 0.777 -0.001 -0.001 -0.003
H17 -1.422 1.934 -0.225 0.010 0.003 0.004
H18 -2.376 -0.235 0.167 0.003 0.017 0.006
H19 -3.299 -2.390 -0.655 0.005 -0.001 -0.002
H20 0.636 -3.714 -1.641 -0.038 0.019 0.015
H21 1.780 -1.507 -0.886 -4.103 -0.695 0.260

**C#C[C@@H]1C=C[C@@H](CC)C=C1**

atom x y z Fx Fy Fz
C1 -3.579 -2.001 -1.136 0.003 0.003 0.000
C2 -2.664 -1.496 -0.534 -0.011 -0.002 -0.014
C3 -1.545 -0.878 0.190 -0.001 -0.004 0.032
C4 -1.484 0.602 -0.085 0.006 0.007 -0.015
C5 -0.385 1.222 -0.510 -0.028 0.009 -0.017
C6 0.926 0.546 -0.768 -0.056 0.038 0.009
C7 2.053 1.164 0.081 -2.959 1.450 0.934
C8 1.845 0.998 1.579 -0.078 0.061 0.014
C9 0.838 -0.935 -0.563 0.009 0.003 0.008
C10 -0.250 -1.574 -0.138 0.010 -0.003 -0.009
H11 -4.382 -2.444 -1.669 0.001 0.000 0.004
H12 -1.749 -1.020 1.258 0.003 0.000 -0.012
H13 -2.399 1.157 0.074 -0.001 0.002 0.006
H14 -0.419 2.293 -0.680 0.001 -0.015 0.006
H15 1.196 0.726 -1.816 0.005 -0.002 0.001
H16 2.923 0.741 -0.191 3.143 -1.546 -0.982
H17 2.129 2.224 -0.168 -0.065 0.041 0.018
H18 0.913 1.465 1.898 0.019 -0.014 0.011
H19 1.799 -0.055 1.853 -0.002 -0.019 0.001
H20 2.661 1.456 2.136 0.010 0.004 0.003
H21 1.736 -1.507 -0.771 -0.006 -0.006 -0.004
H22 -0.239 -2.650 -0.017 -0.004 -0.004 0.004